Conformers (computed, isolated molecules, atoms numbered as in the SMILES, hydrogens last, machine-learned potential, ±0.4 kJ/mol)

NC(=O)C[C@@H](N)CC(F)(F)F

conformer	shape	energy above the lowest (kJ/mol)
1	H12-N1-C2-O3 7°; N1-C2-C4-C5 54°; C2-C4-C5-N6 -72°; C4-C5-N6-H17 175°; C4-C5-C7-C8 163°; hydrogen bond N1-H···N6 2.11 Å	0.00
2	H12-N1-C2-O3 3°; N1-C2-C4-C5 -33°; C2-C4-C5-N6 69°; C4-C5-N6-H17 -177°; C4-C5-C7-C8 171°; hydrogen bond N1-H···N6 2.05 Å	2.95
3	H12-N1-C2-O3 -173°; N1-C2-C4-C5 -174°; C2-C4-C5-N6 63°; C4-C5-N6-H17 175°; C4-C5-C7-C8 166°; hydrogen bond N6-H···O3 2.26 Å	3.45
4	H12-N1-C2-O3 -172°; N1-C2-C4-C5 -163°; C2-C4-C5-N6 -70°; C4-C5-N6-H17 66°; C4-C5-C7-C8 58°; hydrogen bond N6-H···O3 2.24 Å	3.74
5	H12-N1-C2-O3 -178°; N1-C2-C4-C5 -43°; C2-C4-C5-N6 73°; C4-C5-N6-H17 69°; C4-C5-C7-C8 -58°; hydrogen bond N1-H···N6 2.07 Å	8.33

NC(=O)CC(N)CC(N)=O

conformer	shape	energy above the lowest (kJ/mol)
1	H11-N1-C2-O3 162°; N1-C2-C4-C5 102°; C2-C4-C5-N6 62°; C4-C5-N6-H16 -45°; C4-C5-C7-C8 -60°; hydrogen bond N1-H···O10 2.02 Å	0.00
2	H11-N1-C2-O3 166°; N1-C2-C4-C5 52°; C2-C4-C5-N6 -70°; C4-C5-N6-H16 -179°; C4-C5-C7-C8 172°; hydrogen bond N1-H···N6 2.06 Å; hydrogen bond N6-H···O10 2.16 Å	0.59
3	H11-N1-C2-O3 9°; N1-C2-C4-C5 69°; C2-C4-C5-N6 -70°; C4-C5-N6-H16 -98°; C4-C5-C7-C8 -89°; hydrogen bond N1-H···N6 2.17 Å; hydrogen bond N6-H···O10 2.12 Å; hydrogen bond N9-H···O3 2.19 Å	3.53
4	H11-N1-C2-O3 178°; N1-C2-C4-C5 -35°; C2-C4-C5-N6 69°; C4-C5-N6-H16 -178°; C4-C5-C7-C8 175°; hydrogen bond N1-H···N6 2.04 Å; hydrogen bond N6-H···O10 2.21 Å	4.51

NC(=O)C[C@@H](N)CCO

conformer	shape	energy above the lowest (kJ/mol)
1	H10-N1-C2-O3 173°; N1-C2-C4-C5 -171°; C2-C4-C5-N6 61°; C4-C5-N6-H15 -62°; C4-C5-C7-C8 173°; hydrogen bond O9-H···N6 1.98 Å	0.00
2	H10-N1-C2-O3 -173°; N1-C2-C4-C5 174°; C2-C4-C5-N6 67°; C4-C5-N6-H15 -62°; C4-C5-C7-C8 -56°; hydrogen bond N6-H···O3 2.22 Å; hydrogen bond O9-H···N6 1.96 Å	0.37
3	H10-N1-C2-O3 -180°; N1-C2-C4-C5 123°; C2-C4-C5-N6 65°; C4-C5-N6-H15 63°; C4-C5-C7-C8 172°; hydrogen bond N6-H···O3 2.19 Å; hydrogen bond O9-H···N6 1.98 Å	2.73
4	H10-N1-C2-O3 165°; N1-C2-C4-C5 55°; C2-C4-C5-N6 -71°; C4-C5-N6-H15 -69°; C4-C5-C7-C8 168°; hydrogen bond N1-H···N6 2.08 Å; hydrogen bond N6-H···O9 2.14 Å	3.95
5	H10-N1-C2-O3 10°; N1-C2-C4-C5 58°; C2-C4-C5-N6 -73°; C4-C5-N6-H15 -72°; C4-C5-C7-C8 55°; hydrogen bond N1-H···N6 2.11 Å	4.56